A distorted molecule, calculated positions (Å) and forces (kcal/mol/Å, ±0.2). Atoms in the order of the SMILES, hydrogens last

## O=C1C[C@@H](CCl)C(=O)O1

Energy above the relaxed shape: 6.1 kcal/mol

atom x y z Fx Fy Fz
O1 2.083 -2.222 -0.710 -8.7 24.0 13.2
C2 1.436 -1.247 -0.436 7.3 -17.4 -27.1
C3 -0.035 -1.039 -0.641 -14.4 27.5 16.2
C4 -0.251 0.492 -0.301 -18.6 -43.8 -15.3
C5 -1.370 0.773 0.665 -15.0 68.0 -1.4
Cl6 -1.189 -0.086 2.167 0.7 -10.8 13.7
C7 1.055 0.890 0.249 27.0 38.0 9.0
O8 1.354 1.942 0.745 -6.7 -17.7 -5.4
O9 1.990 -0.084 0.055 14.0 -12.4 6.5
H10 -0.539 -1.685 0.079 -3.1 2.0 -1.8
H11 -0.383 -1.277 -1.638 6.1 -5.1 -2.6
H12 -0.440 1.040 -1.231 3.0 1.3 5.2
H13 -1.406 1.907 0.928 7.7 -44.7 -10.7
H14 -2.343 0.573 0.227 0.7 -8.7 0.7